# Geometry (computed, gas phase, Å, at the energy minimum)

39
C12H18ClF3N4O
H 1.4088 -1.8128 -1.0757
O 2.1647 -0.2278 -2.1262
N -0.1591 -0.6938 -1.8038
H 2.3189 0.1630 0.3136
H -1.6742 0.8664 2.4350
H -1.4948 -0.3515 0.5422
H -0.0714 -2.9847 -0.0263
C -0.7451 2.3023 1.2266
C 1.4328 -1.7833 1.7349
C -0.9186 -2.3107 -0.1371
C -0.7139 1.3771 2.3944
H 2.3364 -1.3748 2.1897
N -0.2535 3.8244 -0.1080
H 0.2442 4.6078 -0.4891
N -1.6512 2.1875 0.2101
H -1.2935 -1.5367 1.8200
H 2.2058 -0.7858 -2.9076
C 1.2097 -0.7529 -1.2484
F 0.1386 -0.2454 -4.0499
C -0.4247 0.1492 -2.8863
C 1.2681 0.0354 0.0445
C 0.5459 -0.6388 1.2275
N 0.1227 3.2896 1.0763
C 0.4364 0.3620 2.3989
H 1.3836 0.9022 2.4757
H 1.7487 -2.4606 0.9419
C -0.8603 -1.1710 0.8847
C -0.9920 -1.8126 -1.5764
H -1.8071 -2.9198 0.0259
C -1.3065 3.1627 -0.6057
H -0.6272 1.9741 3.3025
H 0.9106 -2.3727 2.4902
H -1.7725 3.4096 -1.5431
H -2.0081 -1.5594 -1.8487
Cl -0.5832 -3.2335 -2.6808
H 0.8631 1.0246 -0.1616
H 0.3349 -0.2176 3.3208
F -1.7361 0.2230 -3.1206
F 0.0195 1.3855 -2.6600
SMILES: C[C@]1(CCc2nc[nH]n2)CC[C@H](Cl)N(C(F)(F)F)[C@@H](O)C1

39
C12H18ClF3N4O
H 1.5140 -0.8679 1.2921
C 0.6795 -0.2806 1.6775
Cl 3.4551 0.7559 0.6735
H -2.1084 -0.5611 1.7545
H -1.5520 -0.9065 -1.8978
C 0.1054 0.8738 -0.5128
C 2.1871 1.8287 1.4687
H -0.7051 3.8332 0.4580
N -2.0826 -4.9603 -2.2439
N -0.5878 -3.4066 -2.5479
C 2.2819 3.7355 -0.0206
H -2.4387 0.5682 0.4341
F 3.2567 4.1377 0.7857
H 1.0317 0.4942 -0.9509
H 1.8027 0.6972 3.1949
C 0.3303 2.3501 -0.2111
H -0.6410 0.8745 -1.3081
C -1.7108 0.2881 1.1945
C -0.3680 -0.1054 0.5737
C -0.5060 -1.4901 -0.0897
N -2.5345 -3.9135 -1.5142
C -1.6031 -2.9988 -1.7282
C -1.6401 -1.6487 -1.1038
H -0.3868 -5.3189 -3.4844
H 0.4375 -1.7445 -0.5794
F 1.4797 4.7921 -0.2571
H -0.6570 -2.2283 0.7040
H 0.4533 2.8342 -1.1816
H 2.7935 2.4402 2.1239
C -0.9290 -4.6409 -2.8489
H -2.6041 -5.8167 -2.2751
O -0.8126 2.8792 0.4253
H 0.4360 1.6513 2.6382
F 2.8451 3.4429 -1.2049
H 0.2245 -0.8746 2.4742
H -1.6152 1.1340 1.8689
C 1.2371 0.9863 2.3092
N 1.5421 2.6860 0.5374
H -2.6104 -1.5200 -0.6281
SMILES: C[C@]1(CCc2nc[nH]n2)CC[C@@H](Cl)N(C(F)(F)F)[C@H](O)C1

39
C12H18ClF3N4O
F -2.2951 3.5560 3.1448
H 2.7341 0.7298 1.2458
F -3.5235 2.1228 2.1053
C 0.0693 -0.0855 1.3484
H 2.0526 -2.3838 -0.7412
C 2.4121 -0.0461 0.5499
H 0.5151 -2.6360 0.0869
H 0.8045 -4.6305 -4.5640
H -1.6436 -4.5253 -3.7756
H -0.4518 -0.7063 -1.2520
H 1.1081 3.6308 0.2061
C 0.9750 -2.2539 -0.8252
C -1.2970 0.5827 1.4231
C 0.7433 2.6969 0.6315
H -0.1033 -1.1593 1.4298
H -0.5523 3.8807 1.8436
C -0.6299 3.0188 1.1941
H -1.8731 0.0458 2.1781
N 0.4584 -4.1740 -3.7407
C -2.3393 2.2951 2.7376
N 1.3109 -3.5325 -2.9077
N -0.8176 -3.4011 -2.1541
C 0.4980 -3.0821 -1.9657
H 3.0770 -0.0237 -0.3153
H 0.5990 0.2057 2.2573
H -0.0853 1.6594 -1.0492
C -0.7972 -4.0866 -3.2768
H 1.6591 1.7950 -1.0791
N -1.2293 1.9593 1.9414
H 1.1455 -0.4348 -1.9319
O -1.9292 0.4861 0.1724
H 2.5397 -1.0062 1.0504
H 1.3881 2.4639 1.4830
F -2.4005 1.5173 3.8237
H -2.8021 0.8833 0.2366
C 0.8060 1.5996 -0.4256
C 0.9601 0.1720 0.1172
C 0.6141 -0.7821 -1.0403
Cl -1.7000 3.6490 -0.1626
SMILES: C[C@]1(CCc2nc[nH]n2)CC[C@@H](Cl)N(C(F)(F)F)[C@@H](O)C1

55
C19H32N4
H 2.5497 0.1747 3.0590
C -1.1066 0.9589 0.7559
H 3.6670 -1.7275 -1.3548
H -2.7202 -1.0959 1.5009
C 1.1761 -1.1244 -1.2596
H 2.2196 3.2203 -0.2393
H 1.2400 1.9980 1.4902
H -6.6229 1.0162 -2.6113
H 2.5060 1.8024 -1.2437
H 2.4825 -3.2018 -0.0643
C 3.6441 1.5625 1.8535
C -0.0035 1.5490 -0.1200
H 3.6776 0.0217 -1.1161
H -1.2080 1.5921 1.6571
H -3.2749 0.8385 0.7351
H -1.9621 -0.3515 2.9251
H -1.4544 -1.9580 2.3686
C -4.7977 -1.5419 -3.3734
C 2.4658 2.1513 -0.2075
C -3.5871 -0.2161 -1.7776
H -0.2323 2.6076 -0.2745
C 1.7326 0.0216 1.0388
H -4.8636 -2.4118 -4.0147
H -1.8768 -0.7818 -0.8481
C 1.3577 1.4402 0.5518
H 0.6669 -1.3816 2.3211
H -2.8456 -2.0493 -2.6507
H 4.6524 1.4850 2.2591
H 3.6357 -0.5895 1.9293
N -2.4623 0.0183 -1.0296
H 3.1304 2.3405 2.4365
H -4.7062 1.5402 -1.1750
N -0.7593 -0.4052 1.1670
H 4.3749 2.6857 0.3144
H 2.6029 -2.5078 1.5491
H 4.3065 -1.0358 0.1277
H 1.2993 -0.2502 -1.8978
H 0.1356 -1.2081 -0.9643
C -1.7806 -0.9744 2.0357
C -4.6851 0.6497 -1.7852
C 2.1080 -1.0788 -0.0423
C -3.6659 -1.3446 -2.6067
H 1.4340 -1.9993 -1.8595
C 3.5247 -0.9316 -0.6215
C 2.9196 0.2213 2.0318
C 0.5152 -0.3970 1.8838
H -0.0230 1.0760 -1.0979
H -2.5763 1.9984 -0.3860
C 2.0446 -2.4676 0.6124
C -2.4491 0.9970 0.0321
C -5.7693 0.3494 -2.6010
H 0.4464 0.3110 2.7295
N 3.7565 1.8986 0.4401
H 1.0174 -2.7747 0.8089
N -5.8570 -0.7202 -3.3918
SMILES: CN1C[C@]2(C(C)(C)C)CCNC[C@H]2C[C@H]1CNc1ccncc1